Reaction thermochemistry, calculated (gas phase, 298.15 K, ±0.6 kcal/mol)

reaction: reaction enthalpy (kcal/mol), Gibbs energy of reaction (kcal/mol), log10 K
CSC(=O)CC1CCC1 + ClCl = CSC(=O)CC1(Cl)CCC1 + Cl: -32.2, -31.0, 22.7
CSC(=O)CC1CCC1 + [H][H] = CCCCCC(=O)SC: -34.0, -27.0, 19.8
CSC(=O)CCC(=O)O + CN = CNC(=O)CCC(=O)SC + O: -6.9, -6.0, 4.4
CSC(=O)CCC(=O)O + OO = CS(=O)C(=O)CCC(=O)O + O: -42.4, -40.7, 29.8